Relaxed molecules, calculated positions (bohr). Atoms in the order of the SMILES, hydrogens last

C(=C\[C@H]1C[C@@H]1C1CC1)/C1CC1

{"atoms": ["C", "C", "C", "C", "C", "C", "C", "C", "C", "C", "C", "H", "H", "H", "H", "H", "H", "H", "H", "H", "H", "H", "H", "H", "H", "H", "H"],
 "positions": [[0.805, 0.812, 3.161], [-0.574, 1.167, 1.078], [0.282, 0.667, -1.539], [2.394, -1.148, -2.088], [-0.282, -1.857, -2.737], [-1.106, -2.101, -5.423], [-0.808, 0.022, -7.279], [-3.398, -0.709, -6.356], [-0.103, 1.289, 5.747], [0.795, -0.394, 7.867], [1.733, 2.273, 7.694], [2.735, 0.138, 2.989], [-2.493, 1.869, 1.28], [0.158, 2.281, -2.791], [3.291, -2.098, -0.521], [3.627, -0.694, -3.653], [-1.156, -3.198, -1.46], [-0.831, -3.972, -6.206], [-0.306, -0.465, -9.194], [-0.032, 1.792, -6.627], [-4.658, -1.65, -7.653], [-4.299, 0.556, -5.031], [-2.024, 1.972, 5.89], [2.09, -1.893, 7.377], [-0.538, -0.854, 9.34], [1.041, 3.628, 9.052], [3.658, 2.566, 7.086]]}

Bonds of each atom but hydrogen, with their lengths:
C1: C2 2.523, C9 2.782, H12 2.052
C2: C1 2.523, C3 2.798, H13 2.053
C3: C2 2.798, C4 2.838, C5 2.850, H14 2.046
C4: C3 2.838, C5 2.843, H15 2.040, H16 2.043
C5: C3 2.850, C4 2.843, C6 2.820, H17 2.048
C6: C5 2.820, C7 2.836, C8 2.839, H18 2.047
C7: C6 2.836, C8 2.845, H19 2.039, H20 2.040
C8: C6 2.839, C7 2.845, H21 2.038, H22 2.041
C9: C1 2.782, C10 2.852, C11 2.851, H23 2.044
C10: C9 2.852, C11 2.832, H24 2.041, H25 2.039
C11: C9 2.851, C10 2.832, H26 2.039, H27 2.040

Angles: C2–C1–C9 124°, C1–C2–C3 125°, C2–C3–C4 122°, C2–C3–C5 119°, C4–C3–C5 60°, C3–C4–C5 60°, C3–C5–C4 60°, C3–C5–C6 122°, C4–C5–C6 121°, C5–C6–C7 122°, C5–C6–C8 120°, C7–C6–C8 60°, C6–C7–C8 60°, C6–C8–C7 60°, C1–C9–C10 119°, C1–C9–C11 119°, C10–C9–C11 60°, C9–C10–C11 60°, C9–C11–C10 60°

COC(=O)/C=N\CN

{"atoms": ["C", "O", "C", "O", "C", "N", "C", "N", "H", "H", "H", "H", "H", "H", "H", "H"],
 "positions": [[-5.166, 2.3, -2.315], [-3.023, 0.734, -2.853], [-1.403, 0.48, -0.921], [-1.68, 1.458, 1.116], [0.758, -1.181, -1.696], [2.642, -1.794, -0.348], [2.928, -0.904, 2.261], [5.197, -1.834, 3.442], [-6.27, 1.486, -0.787], [-4.549, 4.182, -1.771], [-6.253, 2.359, -4.047], [0.647, -1.901, -3.614], [2.955, 1.154, 2.282], [1.3, -1.496, 3.369], [5.192, -3.745, 3.449], [6.728, -1.299, 2.433]]}

Bonds of each atom but hydrogen, with their lengths:
C1: O2 2.708, H9 2.053, H10 2.054, H11 2.046
O2: C1 2.708, C3 2.534
C3: O2 2.534, O4 2.277, C5 2.834
O4: C3 2.277
C5: C3 2.834, N6 2.396, H12 2.052
N6: C5 2.396, C7 2.771
C7: N6 2.771, N8 2.722, H13 2.058, H14 2.056
N8: C7 2.722, H15 1.911, H16 1.910

Angles: C1–O2–C3 114°, O2–C3–O4 124°, O2–C3–C5 110°, O4–C3–C5 126°, C3–C5–N6 127°, C5–N6–C7 122°, N6–C7–N8 113°

COC(O)(O)Cc1ccc(F)cc1

{"atoms": ["C", "O", "C", "O", "O", "C", "C", "C", "C", "C", "F", "C", "C", "H", "H", "H", "H", "H", "H", "H", "H", "H", "H", "H"],
 "positions": [[1.58, 5.108, 2.821], [0.676, 2.599, 2.509], [2.524, 0.832, 1.901], [4.456, 0.813, 3.687], [3.694, 1.399, -0.412], [1.222, -1.741, 1.868], [-0.715, -1.968, -0.197], [-3.163, -1.03, 0.123], [-4.934, -1.189, -1.806], [-4.225, -2.288, -4.071], [-5.931, -2.443, -5.944], [-1.825, -3.238, -4.466], [-0.079, -3.068, -2.505], [2.85, 5.23, 4.434], [-0.078, 6.267, 3.161], [2.545, 5.766, 1.126], [5.959, 1.395, 2.852], [2.429, 1.262, -1.713], [0.369, -2.012, 3.72], [2.7, -3.148, 1.625], [-3.67, -0.154, 1.896], [-6.831, -0.473, -1.581], [-1.355, -4.096, -6.257], [1.802, -3.823, -2.774]]}

Bonds of each atom but hydrogen, with their lengths:
C1: O2 2.685, H14 2.057, H15 2.051, H16 2.058
O2: C1 2.685, C3 2.628
C3: O2 2.628, O4 2.631, O5 2.653, C6 2.884
O4: C3 2.631, H17 1.815
O5: C3 2.653, H18 1.820
C6: C3 2.884, C7 2.840, H19 2.057, H20 2.055
C7: C6 2.840, C8 2.641, C13 2.635
C8: C7 2.641, C9 2.624, H21 2.042
C9: C8 2.624, C10 2.615, H22 2.040
C10: C9 2.615, F11 2.538, C12 2.611
F11: C10 2.538
C12: C10 2.611, C13 2.631, H23 2.041
C13: C7 2.635, C12 2.631, H24 2.045

Angles: C1–O2–C3 115°, O2–C3–O4 111°, O2–C3–O5 112°, O2–C3–C6 107°, O4–C3–O5 106°, O4–C3–C6 109°, O5–C3–C6 112°, C3–C6–C7 113°, C6–C7–C8 121°, C6–C7–C13 120°, C8–C7–C13 119°, C7–C8–C9 121°, C8–C9–C10 119°, C9–C10–F11 119°, C9–C10–C12 122°, F11–C10–C12 119°, C10–C12–C13 118°, C7–C13–C12 121°